Computed enthalpies of homolysis (isolated molecules, 298.15 K, some bonds left out, from a machine-learned potential, ±0.02 eV)

O=[N+]([O-])c1ccc(C=CCC(F)(F)F)cc1

bond	radicals formed	enthalpy of homolysis (eV)
C-C	O=[N+]([O-])c1cc[c]cc1 + [CH]=CCC(F)(F)F	5.093
C-C	[CH]=Cc1ccc([N+](=O)[O-])cc1 + [CH2]C(F)(F)F	4.487
C-C	[CH2]C=Cc1ccc([N+](=O)[O-])cc1 + F[C](F)F	3.504
C-F	O=[N+]([O-])c1ccc(C=CC[C](F)F)cc1 + fluorine atom ([F])	5.538
C-H	O=[N+]([O-])c1[c]cc(C=CCC(F)(F)F)cc1 + hydrogen atom ([H])	5.013
C-H	O=[N+]([O-])c1c[c]c(C=CCC(F)(F)F)cc1 + hydrogen atom ([H])	4.933
C-H	O=[N+]([O-])c1ccc([C]=CCC(F)(F)F)cc1 + hydrogen atom ([H])	4.480
C-H	O=[N+]([O-])c1ccc(C=[C]CC(F)(F)F)cc1 + hydrogen atom ([H])	4.759
C-H	O=[N+]([O-])c1ccc(C=C[CH]C(F)(F)F)cc1 + hydrogen atom ([H])	3.687
C-N	O=[N+][O-] + FC(F)(F)CC=Cc1cc[c]cc1	3.197

C#CCCC(O)(NC(C)=O)OC

bond	radicals formed	enthalpy of homolysis (eV)
C-C	[C]#C + [CH2]CC(O)(NC(C)=O)OC	5.425
C-C	C#C[CH2] + [CH2]C(O)(NC(C)=O)OC	3.541
C-C	C#CC[CH2] + CO[C](O)NC(C)=O	3.848
C-O	C#CCC[C](NC(C)=O)OC + hydroxyl radical ([OH])	4.440
C-N	C#CCC[C](O)OC + CC([NH])=O	4.314
C-N	C#CCCC([NH])(O)OC + acetyl radical (C[C]=O)	4.310
C-C	C#CCCC(O)(N[C]=O)OC + methyl radical ([CH3])	3.844
C-O	C#CCC[C](O)NC(C)=O + methoxy radical (C[O])	3.744
C-O	C#CCCC([O])(O)NC(C)=O + methyl radical ([CH3])	3.796
C-H	[C]#CCCC(O)(NC(C)=O)OC + hydrogen atom ([H])	5.768
C-H	C#C[CH]CC(O)(NC(C)=O)OC + hydrogen atom ([H])	3.880
C-H	C#CC[CH]C(O)(NC(C)=O)OC + hydrogen atom ([H])	4.421
O-H	C#CCCC([O])(NC(C)=O)OC + hydrogen atom ([H])	4.927
N-H	C#CCCC(O)([N]C(C)=O)OC + hydrogen atom ([H])	4.771
C-H	C#CCCC(O)(NC([CH2])=O)OC + hydrogen atom ([H])	4.273
C-H	C#CCCC(O)(NC(C)=O)O[CH2] + hydrogen atom ([H])	4.230

COC(=O)CSCCCO

bond	radicals formed	enthalpy of homolysis (eV)
C-O	methoxy radical (C[O]) + O=[C]CSCCCO	4.352
C-C	CO[C]=O + [CH2]SCCCO	3.760
C-S	[CH2]C(=O)OC + OCCC[S]	3.040
C-S	COC(=O)C[S] + [CH2]CCO	3.356
C-C	[CH2]SCC(=O)OC + [CH2]CO	3.686
C-C	[CH2]CSCC(=O)OC + [CH2]O	3.825
C-O	[CH2]CCSCC(=O)OC + hydroxyl radical ([OH])	4.167
C-H	[CH2]OC(=O)CSCCCO + hydrogen atom ([H])	4.331
C-H	COC(=O)[CH]SCCCO + hydrogen atom ([H])	3.764
C-H	COC(=O)CS[CH]CCO + hydrogen atom ([H])	4.008
C-H	COC(=O)CSC[CH]CO + hydrogen atom ([H])	4.185
C-H	COC(=O)CSCC[CH]O + hydrogen atom ([H])	4.080
O-H	COC(=O)CSCCC[O] + hydrogen atom ([H])	4.634